# Geometry (calculated, gas phase, Å, at the energy minimum)

33
C8H12BrN5O5S2
S 0.948 -0.276 1.304
H -1.419 2.105 -2.111
N -0.801 2.250 -1.322
H 3.172 0.566 0.861
C -2.198 1.031 0.934
N -0.634 -3.735 -0.537
O -0.988 -0.047 -3.075
S 0.008 -0.190 -2.062
H -2.205 0.737 3.053
C 0.686 1.212 0.306
C 1.980 1.790 -0.289
O -1.322 -1.575 1.971
H -1.513 -1.585 1.021
H 1.924 -2.343 -1.808
C -1.459 0.838 2.263
C 0.620 -3.781 -0.900
C -0.448 1.024 -0.719
N -1.091 -2.473 -0.864
H -0.844 1.700 2.523
H -0.246 -0.583 3.312
H 0.025 2.782 -1.577
Br 1.748 -5.234 -0.712
O -1.552 0.379 -0.164
O 1.404 -0.043 -2.374
N 1.021 -2.613 -1.454
C -0.088 -1.831 -1.403
H 3.990 1.680 -0.197
C -0.614 -0.426 2.300
O 1.928 2.723 -1.071
H -3.169 0.547 0.977
H 0.336 2.011 0.961
H -2.340 2.086 0.704
N 3.141 1.272 0.149
SMILES: NC(=O)[C@@H]1S[C@H](O)CCO[C@]1(N)S(=O)(=O)c1nnc(Br)[nH]1